Computed positions (Å), relaxed molecules. Atoms in the order of the SMILES, hydrogens last

**NC(=O)[C@H]1C[C@H]1/C=C/OC(F)(F)F**

atom x y z
N1 -1.062 -1.889 2.574
C2 -0.518 -1.945 1.329
O3 -1.122 -2.402 0.376
C4 0.873 -1.416 1.230
C5 1.678 -1.800 0.025
C6 1.185 -0.392 0.139
C7 0.124 0.110 -0.749
C8 0.086 1.381 -1.128
O9 -0.894 1.802 -2.022
C10 -1.187 3.111 -1.982
F11 -2.121 3.352 -2.879
F12 -1.634 3.495 -0.784
F13 -0.127 3.878 -2.259
H14 -0.622 -1.366 3.307
H15 -2.033 -2.128 2.667
H16 1.398 -1.274 2.164
H17 1.163 -2.435 -0.681
H18 2.732 -1.986 0.163
H19 1.917 0.346 0.436
H20 -0.633 -0.581 -1.095
H21 0.799 2.138 -0.831

Double bonds: C2=O3, C7=C8

Angles: N1–C2–O3 122°, N1–C2–C4 115°, O3–C2–C4 123°, C2–C4–C5 118°, C2–C4–C6 118°, C5–C4–C6 59°, C4–C5–C6 61°, C4–C6–C5 59°, C4–C6–C7 121°, C5–C6–C7 121°, C6–C7–C8 121°, C7–C8–O9 120°, C8–O9–C10 115°, O9–C10–F11 108°, O9–C10–F12 112°, O9–C10–F13 112°, F11–C10–F12 109°, F11–C10–F13 108°, F12–C10–F13 107°

C7=C8 E: C6 and O9 on opposite sides

**N#CC/C=C(\CC(=O)O)C1CC1**

atom x y z
N1 -3.556 1.324 -1.730
C2 -2.960 0.396 -1.384
C3 -2.181 -0.756 -0.919
C4 -0.698 -0.584 -1.154
C5 0.081 0.238 -0.448
C6 -0.459 1.128 0.640
C7 -0.556 0.422 1.971
O8 -0.758 -0.754 2.130
O9 -0.432 1.283 2.997
C10 1.551 0.310 -0.638
C11 2.346 -0.854 -1.141
C12 2.438 -0.467 0.310
H13 -2.381 -0.900 0.143
H14 -2.545 -1.641 -1.437
H15 -0.257 -1.186 -1.936
H16 0.165 2.011 0.762
H17 -1.464 1.488 0.408
H18 -0.556 0.765 3.804
H19 1.920 1.293 -0.906
H20 3.192 -0.643 -1.776
H21 1.819 -1.766 -1.372
H22 3.344 0.005 0.658
H23 1.943 -1.111 1.021

Double bonds: C4=C5, C7=O8
Triple bond: N1#C2

Angles: N1–C2–C3 178°, C2–C3–C4 112°, C3–C4–C5 124°, C4–C5–C6 122°, C4–C5–C10 123°, C6–C5–C10 115°, C5–C6–C7 113°, C6–C7–O8 126°, C6–C7–O9 112°, O8–C7–O9 123°, C5–C10–C11 122°, C5–C10–C12 118°, C11–C10–C12 60°, C10–C11–C12 61°, C10–C12–C11 59°

C4=C5 E: C3 and C10 on opposite sides

**O[C@@H](CF)[C@H](O)CS**

atom x y z
O1 -0.419 1.484 -1.086
C2 -0.197 0.938 0.201
C3 -1.403 1.150 1.082
F4 -1.671 2.519 1.114
C5 0.083 -0.541 0.010
O6 0.238 -1.092 1.301
C7 1.321 -0.756 -0.846
S8 1.749 -2.512 -0.993
H9 -0.748 2.378 -0.962
H10 0.674 1.405 0.675
H11 -1.222 0.812 2.097
H12 -2.280 0.656 0.663
H13 -0.780 -0.987 -0.500
H14 0.584 -1.985 1.182
H15 1.193 -0.314 -1.829
H16 2.181 -0.292 -0.363
H17 0.698 -2.862 -1.744

Angles: O1–C2–C3 111°, O1–C2–C5 107°, C3–C2–C5 111°, C2–C3–F4 108°, C2–C5–O6 107°, C2–C5–C7 111°, O6–C5–C7 112°, C5–C7–S8 112°

C2 [C@@H]: H10, C3, C5 clockwise seen from O1
C5 [C@H]: H13, O6, C7 anticlockwise seen from C2

**CC(=O)Oc1ccc(Oc2ccccc2)[nH]1**

atom x y z
C1 -1.874 -1.885 -4.240
C2 -1.542 -1.427 -2.854
O3 -1.230 -2.144 -1.938
O4 -1.660 -0.084 -2.766
C5 -1.415 0.591 -1.594
C6 -1.438 1.948 -1.443
C7 -1.161 2.205 -0.065
C8 -0.993 0.991 0.538
O9 -0.727 0.669 1.830
C10 0.588 0.381 2.145
C11 0.814 -0.064 3.443
C12 2.107 -0.371 3.841
C13 3.169 -0.238 2.950
C14 2.925 0.209 1.658
C15 1.634 0.523 1.244
N16 -1.152 -0.004 -0.393
H17 -2.936 -1.734 -4.420
H18 -1.324 -1.298 -4.971
H19 -1.633 -2.937 -4.332
H20 -1.639 2.664 -2.218
H21 -1.092 3.161 0.421
H22 -0.024 -0.160 4.117
H23 2.285 -0.716 4.849
H24 4.175 -0.483 3.261
H25 3.743 0.317 0.960
H26 1.447 0.879 0.240
H27 -1.052 -0.995 -0.260

Double bond: C2=O3
Aromatic bonds: C5:C6, C5:N16, C6:C7, C7:C8, C8:N16, C10:C11, C10:C15, C11:C12, C12:C13, C13:C14, C14:C15

Angles: C1–C2–O3 125°, C1–C2–O4 110°, O3–C2–O4 124°, C2–O4–C5 122°, O4–C5–C6 125°, O4–C5–N16 125°, C6–C5–N16 110°, C5–C6–C7 106°, C6–C7–C8 107°, C7–C8–O9 131°, C7–C8–N16 109°, O9–C8–N16 120°, C8–O9–C10 117°, O9–C10–C11 116°, O9–C10–C15 123°, C11–C10–C15 121°, C10–C11–C12 119°, C11–C12–C13 120°, C12–C13–C14 119°, C13–C14–C15 121°, C10–C15–C14 119°, C5–N16–C8 108°

**O=C(NCCO)NOc1ccccc1**

atom x y z
O1 -1.360 -2.660 0.692
C2 -0.968 -1.502 0.695
N3 -1.630 -0.449 0.192
C4 -2.996 -0.559 -0.309
C5 -3.134 -1.381 -1.585
O6 -3.246 -2.764 -1.356
N7 0.320 -1.234 1.185
O8 0.515 0.097 1.595
C9 1.522 0.741 0.888
C10 2.181 0.190 -0.199
C11 3.161 0.950 -0.836
C12 3.470 2.229 -0.397
C13 2.791 2.762 0.695
C14 1.815 2.021 1.344
H15 -1.238 0.458 0.362
H16 -3.328 0.459 -0.499
H17 -3.640 -0.992 0.458
H18 -4.052 -1.078 -2.089
H19 -2.294 -1.146 -2.247
H20 -2.589 -2.998 -0.685
H21 0.540 -1.845 1.961
H22 1.938 -0.805 -0.535
H23 3.683 0.527 -1.682
H24 4.232 2.807 -0.898
H25 3.025 3.756 1.048
H26 1.281 2.414 2.198

Double bond: O1=C2
Aromatic bonds: C9:C10, C9:C14, C10:C11, C11:C12, C12:C13, C13:C14

Angles: O1–C2–N3 126°, O1–C2–N7 118°, N3–C2–N7 116°, C2–N3–C4 122°, N3–C4–C5 114°, C4–C5–O6 114°, C2–N7–O8 114°, N7–O8–C9 113°, O8–C9–C10 124°, O8–C9–C14 114°, C10–C9–C14 122°, C9–C10–C11 118°, C10–C11–C12 121°, C11–C12–C13 120°, C12–C13–C14 120°, C9–C14–C13 119°

**CC(C)[C@](N)(C#N)CC(F)(F)F**

atom x y z
C1 0.235 -1.765 1.621
C2 0.569 -0.402 1.022
C3 2.028 -0.384 0.576
C4 -0.418 -0.025 -0.116
N5 -1.777 -0.088 0.413
C6 -0.213 -0.987 -1.231
N7 -0.064 -1.795 -2.045
C8 -0.126 1.411 -0.570
C9 -0.934 1.962 -1.720
F10 -0.572 3.229 -1.954
F11 -2.255 1.975 -1.480
F12 -0.750 1.279 -2.850
H13 0.275 -2.547 0.860
H14 0.966 -2.013 2.388
H15 -0.745 -1.781 2.094
H16 0.412 0.361 1.787
H17 2.192 -1.075 -0.252
H18 2.368 0.604 0.272
H19 2.661 -0.703 1.403
H20 -2.450 0.215 -0.278
H21 -2.012 -1.038 0.661
H22 -0.296 2.065 0.283
H23 0.913 1.503 -0.880

Triple bond: C6#N7

Angles: C1–C2–C3 110°, C1–C2–C4 111°, C3–C2–C4 113°, C2–C4–N5 108°, C2–C4–C6 108°, C2–C4–C8 109°, N5–C4–C6 112°, N5–C4–C8 109°, C6–C4–C8 111°, C4–C6–N7 176°, C4–C8–C9 118°, C8–C9–F10 110°, C8–C9–F11 113°, C8–C9–F12 113°, F10–C9–F11 107°, F10–C9–F12 107°, F11–C9–F12 107°